Computed isomers (gas phase, 298.15 K)

**C14H17FO (±0.03 eV)**

isomer: enthalpy above the lowest of these (eV)
OCC[C@H]1CCC=C[C@@H]1c1ccc(F)cc1: 0.000
C=C[C@H](CF)C[C@H](C=C)Oc1ccccc1: 1.191

**C14H14N4O3S (±0.04 eV)**

O=C(N[C@H]1CCN[C@H]([N+](=O)[O-])S1)c1ccnc2ccccc12: 0.000
N#Cc1ccc(OC[C@H]2C[C@@H]([N+](=O)[O-])CCN2)c2scnc12: 0.500

**C11H10N4O4 (±0.013 eV)**

NCc1nc(/C=N/O)oc1C(=O)Oc1ccccn1: 0.000
NCc1nc(/C=N\O)oc1C(=O)Oc1ccccn1: 0.019

**C5H5F6NO2 (±0.03 eV)**

O=C(NCC(F)(F)F)OCC(F)(F)F: 0.000
O=C(COC(F)(F)F)NCC(F)(F)F: 0.213
N[C@H](C(=O)OCC(F)(F)F)C(F)(F)F: 0.491
O=CN(COC(F)(F)F)CC(F)(F)F: 0.541
N=C(CC(F)(F)F)OCOC(F)(F)F: 0.863

**C6H10O2 (±0.008 eV)**

CC(=O)[C@H]1CC[C@H]1O: 0.000
CC(=O)[C@H]1CC[C@@H]1O: 0.043

**C6H7NO3 (±0.009 eV)**

O=[N+]([O-])C1=C[C@H]([C@@H]2CO2)C1: 0.000
O=[N+]([O-])C1=C[C@H]([C@H]2CO2)C1: 0.000

**C10H10O3S2 (±0.011 eV)**

C=C/C=C(/C(=O)S(C)(=O)=O)c1cccs1: 0.000
C=C/C=C(\C(=O)S(C)(=O)=O)c1cccs1: 0.119

**C9H15N5O2S (±0.012 eV)**

N[C@H]1CCC[C@@H](NS(=O)(=O)c2cnnnc2)C1: 0.000
N[C@H]1CCC[C@H](NS(=O)(=O)c2cnnnc2)C1: 0.094